Effects of one substituent, calculated (gas phase, 298.15 K, ±0.6 kcal/mol):

Bond dissociation enthalpy

substituent	molecule	product	bond dissociation enthalpy (kcal/mol)
tert-butyl	CC(C)c1cccc(NC(=O)CC(C)(C)C)c1	CC(C)c1cccc([N]C(=O)CC(C)(C)C)c1 + [H]	96.5
bromo	CC(C)c1cccc(NC(=O)CBr)c1	CC(C)c1cccc([N]C(=O)CBr)c1 + [H]	97.5
nitro	CC(C)c1cccc(NC(=O)C[N+](=O)[O-])c1	CC(C)c1cccc([N]C(=O)C[N+](=O)[O-])c1 + [H]	97.6
acetyl	CC(=O)CC(=O)Nc1cccc(C(C)C)c1	CC(=O)CC(=O)[N]c1cccc(C(C)C)c1 + [H]	98.4
amino	CC(C)c1cccc(NC(=O)CN)c1	CC(C)c1cccc([N]C(=O)CN)c1 + [H]	98.4

Deprotonation enthalpy

substituent	molecule	product	deprotonation enthalpy (kcal/mol)
carboxy	O=C(O)CNc1cccc(C(=O)O)c1	O=C(O)C[N-]c1cccc(C(=O)O)c1	339.0
nitro	O=C(O)c1cccc(NC[N+](=O)[O-])c1	O=C(O)c1cccc([N-]C[N+](=O)[O-])c1	343.8
acetoxy	CC(=O)OCNc1cccc(C(=O)O)c1	CC(=O)OC[N-]c1cccc(C(=O)O)c1	352.2
tert-butyl	CC(C)(C)CNc1cccc(C(=O)O)c1	CC(C)(C)C[N-]c1cccc(C(=O)O)c1	354.5
vinyl	C=CCNc1cccc(C(=O)O)c1	C=CC[N-]c1cccc(C(=O)O)c1	356.3

substituent	molecule	product	deprotonation enthalpy (kcal/mol)
hydroxy	OCC(Cl)CO	[O-]CC(Cl)CO	351.2
4-fluorophenyl	OCC(Cl)Cc1ccc(F)cc1	[O-]CC(Cl)Cc1ccc(F)cc1	359.3
amino	NCC(Cl)CO	NCC(Cl)C[O-]	361.2
benzyl	OCC(Cl)CCc1ccccc1	[O-]CC(Cl)CCc1ccccc1	362.0
propynyl	CC#CCC(Cl)CO	CC#CCC(Cl)C[O-]	364.1